Geometry, computed (gas phase, Å, at the energy minimum)

Nc1ccc(/N=C/C=C\S)cc1, C9H10N2S

Rotational constants (GHz): 2.537, 0.330, 0.301

22
Nc1ccc(/N=C/C=C\S)cc1 C9H10N2S
N 0.962 3.710 -1.918
C 0.668 2.516 -1.255
C 0.845 2.406 0.127
C 0.484 1.247 0.794
C -0.036 0.154 0.100
N -0.381 -0.996 0.836
C -0.194 -2.152 0.301
C -0.560 -3.404 0.924
C -1.185 -3.585 2.109
S -1.728 -2.394 3.237
C -0.232 0.271 -1.277
C 0.114 1.437 -1.945
H 1.662 4.272 -1.464
H 1.164 3.600 -2.897
H 1.255 3.241 0.680
H 0.615 1.169 1.865
H 0.280 -2.230 -0.681
H -0.306 -4.295 0.366
H -1.397 -4.596 2.432
H -1.277 -1.349 2.503
H -0.688 -0.541 -1.827
H -0.064 1.519 -3.010

N#CC/C=C/CS, C5H7NS

Rotational constants (GHz): 4.799, 0.884, 0.797

14
N#CC/C=C/CS C5H7NS
N -1.210 -2.863 -1.146
C -0.818 -2.346 -0.189
C -0.311 -1.676 1.007
C 0.253 -0.309 0.729
C 0.269 0.289 -0.461
C 0.824 1.655 -0.673
S -0.439 2.828 -1.257
H -1.126 -1.606 1.730
H 0.450 -2.315 1.457
H 0.667 0.198 1.593
H -0.153 -0.208 -1.327
H 1.569 1.652 -1.468
H 1.295 2.037 0.230
H -1.271 2.664 -0.224